Deprotonation enthalpies, calculated (gas phase, 298.15 K, ±2 kJ/mol)

SC1CCNCC1:

ion formed	atom	deprotonation enthalpy (kJ/mol)
[S-]C1CCNCC1	S	1472
SC1CC[N-]CC1	N	1610

C#CN1CCN(F)CC1:

ion formed	atom	deprotonation enthalpy (kJ/mol)
[C-]#CN1CCN(F)CC1	C	1570

C#CN1CCN(N)CC1:

ion formed	atom	deprotonation enthalpy (kJ/mol)
[C-]#CN1CCN(N)CC1	C	1587
C#CN1CCN([NH-])CC1	N	1613

C#CN1CCN(S)CC1:

ion formed	atom	deprotonation enthalpy (kJ/mol)
C#CN1CCN([S-])CC1	S	1455
[C-]#CN1CCN(S)CC1	C	1578